Conformers of O=S(=O)(Nc1ccccc1)[C@H]1CCC[C@@H]2OCNC[C@@H]2CC1 (calculated, gas phase, atoms numbered as in the SMILES, hydrogens last, machine-learned potential, ±0.004 eV)

conformer	shape	energy above the lowest (eV)
1	O1-S2-N4-C5 165°; S2-N4-C5-C6 -135°; O1-S2-C11-C12 -54°; C14 on C15 equatorial; C21 on C20 axial	0.000
2	O1-S2-N4-C5 176°; S2-N4-C5-C6 58°; O1-S2-C11-C12 176°; C14 on C15 equatorial; C21 on C20 axial	0.041
3	O1-S2-N4-C5 52°; S2-N4-C5-C6 126°; O1-S2-C11-C12 -173°; C14 on C15 equatorial; C21 on C20 axial	0.045
4	O1-S2-N4-C5 -62°; S2-N4-C5-C6 -134°; O1-S2-C11-C12 175°; C14 on C15 equatorial; C21 on C20 axial	0.158
5	O1-S2-N4-C5 26°; S2-N4-C5-C6 -84°; O1-S2-C11-C12 54°; C14 on C15 equatorial; C21 on C20 axial	0.186